## Enthalpies of isomers of C13H19Cl2NO3S3 (calculated, gas phase, 298.15 K, from a machine-learned potential, ±0.3 kcal/mol)

| isomer | ΔH relative to the lowest isomer listed (kcal/mol) |
| --- | --- |
| CS[C@@]1(C(=O)O[C@@H]2CCSCS2)CCC[C@H](Cl)[C@@H]1/C(Cl)=N\O | 5.7 |
| CS[C@@]1(C(=O)O[C@@H]2CCSCS2)CCC[C@@H](Cl)[C@@H]1/C(Cl)=N\O | 5.5 |
| CS[C@@]1(C(=O)O[C@@H]2CCSCS2)CCC[C@@H](Cl)[C@@H]1/C(Cl)=N/O | 4.5 |
| CS[C@@]1(C(=O)O[C@@H]2CCSCS2)CCC[C@H](Cl)[C@@H]1/C(Cl)=N/O | 0.0 |